**Heats of reaction (calculated, isolated molecules, 298.15 K, ±3 kJ/mol)**

reaction: type | ΔH (kJ/mol) | ΔG (kJ/mol)
- CN(C)CCc1cccc(CCl)c1 + Cl → Cc1cccc(CCN(C)C)c1 + ClCl: reverse of the chlorination of a saturated carbon | 115 | 110
- Cc1ccc(Cl)c(CCN(C)C)c1 + Cl → Cc1cccc(CCN(C)C)c1 + ClCl: reverse of the chlorination of the aromatic ring | 126 | 123
- Cc1cc(CCN(C)C)cc([N+](=O)[O-])c1 + O → Cc1cccc(CCN(C)C)c1 + O[N+](=O)[O-]: reverse of the nitration of the aromatic ring with nitric acid | 131 | 123
- CCN(C)C + Cc1cccc(C)c1 → Cc1cccc(CCN(C)C)c1 + C: reverse of the exchange of groups with methane | -12 | 0
- Cc1ccc([N+](=O)[O-])c(CCN(C)C)c1 + O → Cc1cccc(CCN(C)C)c1 + O[N+](=O)[O-]: reverse of the nitration of the aromatic ring with nitric acid | 126 | 116
- Cc1cccc(CCN(C)CCl)c1 + Cl → Cc1cccc(CCN(C)C)c1 + ClCl: reverse of the chlorination of a saturated carbon | 146 | 143
- Cc1cc(CCN(C)C)ccc1Cl + Cl → Cc1cccc(CCN(C)C)c1 + ClCl: reverse of the chlorination of the aromatic ring | 127 | 122
- C=Cc1nncnc1C(C)Cc1ccccc1 → C#Cc1nncnc1C(C)Cc1ccccc1 + [H][H]: reverse of the hydrogenation of the C#C bond to C=C | 180 | 143
- C#Cc1nncnc1C(C)Cc1ccccc1[N+](=O)[O-] + O → C#Cc1nncnc1C(C)Cc1ccccc1 + O[N+](=O)[O-]: reverse of the nitration of the aromatic ring with nitric acid | 124 | 115
- C#Cc1nncnc1C + CCCc1ccccc1 → C#Cc1nncnc1C(C)Cc1ccccc1 + C: reverse of the exchange of groups with methane | -21 | -5
- C#Cc1nnc(Cl)nc1C(C)Cc1ccccc1 + Cl → C#Cc1nncnc1C(C)Cc1ccccc1 + ClCl: reverse of the chlorination of the aromatic ring | 121 | 118
- C#Cc1nncnc1C(C)(Cl)Cc1ccccc1 + Cl → C#Cc1nncnc1C(C)Cc1ccccc1 + ClCl: reverse of the chlorination of a saturated carbon | 112 | 106
- C#Cc1nncnc1C(C)Cc1ccc(Cl)cc1 + Cl → C#Cc1nncnc1C(C)Cc1ccccc1 + ClCl: reverse of the chlorination of the aromatic ring | 123 | 120
- C#Cc1nncnc1C(C)C(Cl)c1ccccc1 + Cl → C#Cc1nncnc1C(C)Cc1ccccc1 + ClCl: reverse of the chlorination of a saturated carbon | 122 | 119
- C#Cc1nnc([N+](=O)[O-])nc1C(C)Cc1ccccc1 + O → C#Cc1nncnc1C(C)Cc1ccccc1 + O[N+](=O)[O-]: reverse of the nitration of the aromatic ring with nitric acid | 97 | 91
- CCCC=CC(CCl)=NO + O → CCCC=CC(=O)CCl + NO: reverse of the oxime formation | 54 | 45
- CCCC=CC(=O)CO + Cl → CCCC=CC(=O)CCl + O: reverse of the exchange of chlorine for hydroxyl | -4 | -7
- CCCC=CC(O)(O)CCl → CCCC=CC(=O)CCl + O: reverse of the hydration of the carbonyl group | 25 | -25
- CCCC(Br)C(Br)C(=O)CCl → CCCC=CC(=O)CCl + BrBr: reverse of the addition of bromine to the C=C bond | 104 | 54
- CC=CCCC + O=CCCl → CCCC=CC(=O)CCl + C: reverse of the exchange of groups with methane | -46 | -34
- CC(Cl)CC=CC(=O)CCl + Cl → CCCC=CC(=O)CCl + ClCl: reverse of the chlorination of a saturated carbon | 130 | 125
- CCCCC(Cl)C(=O)CCl → CCCC=CC(=O)CCl + Cl: reverse of the addition of hydrogen chloride to the C=C bond | 43 | -3
- CCCC=CC(CCl)=NC + O → CCCC=CC(=O)CCl + CN: reverse of the imine formation with methylamine | 9 | 4
- O=[N+]([O-])c1cc2cc(Br)oc2cc1C(F)(F)F + O → FC(F)(F)c1ccc2cc(Br)oc2c1 + O[N+](=O)[O-]: reverse of the nitration of the aromatic ring with nitric acid | 90 | 83
- FC(F)(F)c1ccc2c(Cl)c(Br)oc2c1 + Cl → FC(F)(F)c1ccc2cc(Br)oc2c1 + ClCl: reverse of the chlorination of the aromatic ring | 107 | 105
- FC(F)(F)c1cc(Cl)c2cc(Br)oc2c1 + Cl → FC(F)(F)c1ccc2cc(Br)oc2c1 + ClCl: reverse of the chlorination of the aromatic ring | 119 | 117
- FC(F)(F)c1ccc2cc(Cl)oc2c1 + Br → FC(F)(F)c1ccc2cc(Br)oc2c1 + Cl: reverse of the exchange of bromine for chlorine | -3 | -3
- O=[N+]([O-])c1c(C(F)(F)F)ccc2cc(Br)oc12 + O → FC(F)(F)c1ccc2cc(Br)oc2c1 + O[N+](=O)[O-]: reverse of the nitration of the aromatic ring with nitric acid | 74 | 68
- Cc1ccc2cc(Br)oc2c1 + FC(F)F → FC(F)(F)c1ccc2cc(Br)oc2c1 + C: reverse of the exchange of groups with methane | -22 | -11
- O=P(O)(O)OC([SiH3])C(O)Cl + Cl → O=P(O)(O)OC([SiH3])CO + ClCl: reverse of the chlorination of a saturated carbon | 129 | 128
- C=C([SiH3])OP(=O)(O)O + O → O=P(O)(O)OC([SiH3])CO: reverse of the loss of water | -38 | 13
- CCO + O=P(O)(O)OC[SiH3] → O=P(O)(O)OC([SiH3])CO + C: reverse of the exchange of groups with methane | -37 | -21
- O=P(O)(O)OC([SiH3])(Cl)CO + Cl → O=P(O)(O)OC([SiH3])CO + ClCl: reverse of the chlorination of a saturated carbon | 125 | 123
- O=CC([SiH3])OP(=O)(O)O + [H][H] → O=P(O)(O)OC([SiH3])CO: reverse of the loss of hydrogen from the alcohol | -77 | -40
- O=P(O)(O)O + OCC(O)[SiH3] → O=P(O)(O)OC([SiH3])CO + O: reverse of the hydrolysis of the phosphate | -24 | -13
- CC([SiH3])OP(=O)(O)O + CO → O=P(O)(O)OC([SiH3])CO + C: reverse of the exchange of groups with methane | -40 | -25
- CC=O + CCCC(C)C=O → CCCC(C=O)CC=O + C: reverse of the exchange of groups with methane | -12 | -3
- CC(Cl)CC(C=O)CC=O + Cl → CCCC(C=O)CC=O + ClCl: reverse of the chlorination of a saturated carbon | 132 | 127
- CCCC(C=NO)CC=O + O → CCCC(C=O)CC=O + NO: reverse of the oxime formation | 51 | 45
- CCCC(CC=O)C(O)O → CCCC(C=O)CC=O + O: reverse of the hydration of the carbonyl group | 34 | -17
- CCCC(C=O)CC(O)C#N → CCCC(C=O)CC=O + C#N: reverse of the addition of hydrogen cyanide to the carbonyl group | 60 | 9
- CCCC(C=O)CCO → CCCC(C=O)CC=O + [H][H]: reverse of the hydrogenation of the C=O bond | 70 | 32
- CCCC(C=O)CC(O)OC → CCCC(C=O)CC=O + CO: reverse of the addition of methanol to the carbonyl group | 54 | -4
- O=CCC(C=O)CCCCl + Cl → CCCC(C=O)CC=O + ClCl: reverse of the chlorination of a saturated carbon | 119 | 116